# Bond dissociation enthalpy by substituent (calculated, isolated molecules, 298.15 K, from a machine-learned potential, ±0.02 eV)

substituent: molecule; product; bond dissociation enthalpy (eV)
cyclopropyl: Oc1ccc(C2CC2)cc1; Oc1c[c]c(C2CC2)cc1 + [H]; 4.861
methylthio: CSc1ccc(O)cc1; CSc1[c]cc(O)cc1 + [H]; 4.870
ethyl: CCc1ccc(O)cc1; CCc1[c]cc(O)cc1 + [H]; 4.878
aminomethyl: NCc1ccc(O)cc1; NCc1[c]cc(O)cc1 + [H]; 4.881
phenyl: Oc1ccc(-c2ccccc2)cc1; Oc1c[c]c(-c2ccccc2)cc1 + [H]; 4.881
methoxy: COc1ccc(O)cc1; COc1[c]cc(O)cc1 + [H]; 4.884
mercapto: Oc1ccc(S)cc1; Oc1c[c]c(S)cc1 + [H]; 4.903
formyl: O=Cc1ccc(O)cc1; O=Cc1[c]cc(O)cc1 + [H]; 4.918
methoxycarbonyl: COC(=O)c1ccc(O)cc1; COC(=O)c1[c]cc(O)cc1 + [H]; 4.932
ethynyl: C#Cc1ccc(O)cc1; C#Cc1[c]cc(O)cc1 + [H]; 4.942
trifluoromethyl: Oc1ccc(C(F)(F)F)cc1; Oc1c[c]c(C(F)(F)F)cc1 + [H]; 4.951
cyano: N#Cc1ccc(O)cc1; N#Cc1[c]cc(O)cc1 + [H]; 4.965